Tautomeric equilibria, computed (gas phase, 298.15 K, machine-learned potential, ±0.5 kcal/mol):

tautomer A	tautomer B	ΔH (A to B) (kcal/mol)	ΔG (A to B) (kcal/mol)	B at equilibrium (%)
CC(O)=CC(O)CC1CC1	CC(=O)CC(O)CC1CC1	-10.7	-11.5	>99
C=C(O)CC(O)CC1CC1	CC(=O)CC(O)CC1CC1	-12.4	-13.7	>99
CC(=O)CC(O)CN=C(C)O	CC(=O)CC(O)CNC(C)=O	-13.7	-13.9	>99
C=C(O)CC(O)CNC(C)=O	CC(=O)CC(O)CNC(C)=O	-12.0	-12.3	>99
C=C(O)CC(O)CNC(=C)O	CC(=O)CC(O)CNC(C)=O	-39.5	-41.0	>99
CC(O)=CC(O)CN=C(C)O	CC(=O)CC(O)CNC(C)=O	-22.9	-22.9	>99
CC(O)=CC(O)COS(C)(=O)=O	CC(=O)CC(O)COS(C)(=O)=O	-8.4	-8.3	>99
C=C(O)CC(O)COS(C)(=O)=O	CC(=O)CC(O)COS(C)(=O)=O	-11.0	-11.1	>99